Isomers, calculated (isolated molecules, 298.15 K):

C6H10OS2 (±1.7 kJ/mol)

isomer	enthalpy above the lowest of these (kJ/mol)
C=C(/C=C/[S@](C)=O)SC	185
C=CCS/C=C/[S@](C)=O	200
C=C(CO/C=C\S)SC	169
C[S@](=O)[C@@H]1C[C@H]1/C=C/S	208
C[S@](=O)C1=CCC[C@@H]1S	123
CC(=O)C[C@H]1CSCS1	0
C=CS[C@H](C=C)[S@](C)=O	208
C[S@](=O)[C@H]1CCC=C1S	104

C7H7BN2 (±1.9 kJ/mol)

isomer	enthalpy above the lowest of these (kJ/mol)
N#CCBc1ccncc1	10
N#CBCc1ccncc1	0

C8H16N2O (±0.9 kJ/mol)

isomer	enthalpy above the lowest of these (kJ/mol)
C=C[C@H](O/C=C/CN)N(C)C	1
C=C[C@H](O/C=C\CN)N(C)C	0

C8H10N4O2S (±1 kJ/mol)

isomer	enthalpy above the lowest of these (kJ/mol)
NS(=O)(=O)/C=C\[C@H]1Cc2nccnc2N1	8
NS(=O)(=O)/C=C/[C@H]1Cc2nccnc2N1	0